Calculated isomers (gas phase, 298.15 K):

**C6H9FO3 (±0.5 kcal/mol)**

{"isomer": "COC[C@H]1C(=O)OC[C@@H]1F", "enthalpy_above_the_lowest_of_these_kcal_per_mol": 19.8}
{"isomer": "C=C[C@H](F)OC(=O)COC", "enthalpy_above_the_lowest_of_these_kcal_per_mol": 35.2}
{"isomer": "O=C[C@H](O)CC(=O)CCF", "enthalpy_above_the_lowest_of_these_kcal_per_mol": 23.0}
{"isomer": "CO[C@H](O)/C=C/C(=O)CF", "enthalpy_above_the_lowest_of_these_kcal_per_mol": 41.8}
{"isomer": "COC(=O)/C=C(\\O)CCF", "enthalpy_above_the_lowest_of_these_kcal_per_mol": 9.8}
{"isomer": "CC(=O)O[C@H](CF)[C@@H]1CO1", "enthalpy_above_the_lowest_of_these_kcal_per_mol": 35.7}
{"isomer": "O=C(C[C@H]1CO1)C[C@@H](O)F", "enthalpy_above_the_lowest_of_these_kcal_per_mol": 37.1}
{"isomer": "CC(=O)O[C@H](F)C[C@@H]1CO1", "enthalpy_above_the_lowest_of_these_kcal_per_mol": 28.8}
{"isomer": "O=C(CF)C[C@H](O)[C@H]1CO1", "enthalpy_above_the_lowest_of_these_kcal_per_mol": 47.7}
{"isomer": "O=C1OC[C@H](CO)[C@H]1CF", "enthalpy_above_the_lowest_of_these_kcal_per_mol": 11.2}
{"isomer": "O=C1OC[C@H](CCO)[C@H]1F", "enthalpy_above_the_lowest_of_these_kcal_per_mol": 14.9}
{"isomer": "CC(=O)C[C@H](F)OC(C)=O", "enthalpy_above_the_lowest_of_these_kcal_per_mol": 0.0}

**C14H22BNO6S2 (±0.3 kcal/mol)**

{"isomer": "CCO[C@H]1SCC[C@H]1S(=O)(=O)Nc1cccc(O[C@@H](C)B(O)O)c1", "enthalpy_above_the_lowest_of_these_kcal_per_mol": 0.4}
{"isomer": "CCO[C@H]1SCC[C@H]1S(=O)(=O)Nc1cccc(O[C@H](C)B(O)O)c1", "enthalpy_above_the_lowest_of_these_kcal_per_mol": 0.0}
{"isomer": "CCO[C@H]1SCC[C@@H]1S(=O)(=O)Nc1cccc(O[C@@H](C)B(O)O)c1", "enthalpy_above_the_lowest_of_these_kcal_per_mol": 3.7}
{"isomer": "CCO[C@H]1SCC[C@@H]1S(=O)(=O)Nc1cccc(O[C@H](C)B(O)O)c1", "enthalpy_above_the_lowest_of_these_kcal_per_mol": 1.6}

**C8H13ClO (±0.2 kcal/mol)**

{"isomer": "OCC/C=C/[C@H]1C[C@@H]1CCl", "enthalpy_above_the_lowest_of_these_kcal_per_mol": 0.7}
{"isomer": "OCC/C=C/[C@H]1C[C@H]1CCl", "enthalpy_above_the_lowest_of_these_kcal_per_mol": 0.6}
{"isomer": "OCC/C=C\\[C@H]1C[C@H]1CCl", "enthalpy_above_the_lowest_of_these_kcal_per_mol": 1.4}
{"isomer": "OCC/C=C\\[C@H]1C[C@@H]1CCl", "enthalpy_above_the_lowest_of_these_kcal_per_mol": 0.0}